Oxidation of the C(=O)-H group with hydrogen peroxide with OO by substituent, calculated (isolated molecules, 298.15 K, ±0.7 kcal/mol):

substituent	molecule	product	reaction enthalpy (kcal/mol)
propargyl	C#CCCN(C=O)Cc1ccco1	C#CCCN(Cc1ccco1)C(=O)O + O	-82.3
H	CN(C=O)Cc1ccco1	CN(Cc1ccco1)C(=O)O + O	-82.1
isopropenyl	C=C(C)CN(C=O)Cc1ccco1	C=C(C)CN(Cc1ccco1)C(=O)O + O	-81.9
vinyl	C=CCN(C=O)Cc1ccco1	C=CCN(Cc1ccco1)C(=O)O + O	-81.7
hydroxy	O=CN(CO)Cc1ccco1	O=C(O)N(CO)Cc1ccco1 + O	-81.7
isopropyl	CC(C)CN(C=O)Cc1ccco1	CC(C)CN(Cc1ccco1)C(=O)O + O	-81.3